# Calculated electron affinities of radicals (isolated molecules, 298.15 K, ±0.03 eV)

| radical | anion | electron affinity (eV) |
| --- | --- | --- |
| CCOc1ncc2c(Br)cc(C)c(C[O])c2n1 | CCOc1ncc2c(Br)cc(C)c(C[O-])c2n1 | 2.367 |